**Computed vibrations (isolated molecules, harmonic)**

COC[P@](C)C(C)(C)c1cc([Si](C)(C)C)on1, C12H24NO2PSi

Frequencies (harmonic, cm-1): 15, 33, 37, 69, 87, 91, 105, 128, 147, 154, 161, 163, 169, 182, 190, 197, 207, 213, 234, 243, 250, 268, 275, 297, 303, 317, 333, 348, 388, 396, 435, 488, 537, 640, 646, 681, 698, 709, 713, 718, 744, 764, 771, 779, 829, 868, 868, 871, 880, 897, 917, 926, 941, 971, 989, 992, 1008, 1035, 1100, 1157, 1162, 1182, 1185, 1192, 1220, 1244, 1251, 1290, 1291, 1298, 1322, 1345, 1400, 1414, 1423, 1456, 1460, 1460, 1465, 1467, 1468, 1469, 1471, 1478, 1482, 1490, 1495, 1497, 1498, 1507, 1516, 1523, 1588, 2962, 2989, 3005, 3028, 3028, 3029, 3029, 3031, 3031, 3048, 3100, 3108, 3111, 3113, 3114, 3115, 3115, 3118, 3120, 3130, 3133, 3134, 3141, 3276
Zero-point energy: 901 kJ/mol
Entropy at 298.15 K (vibrations below 60 cm^-1 counted as 60): 653.9 J/(mol K)
Rotational constants (GHz): 0.594, 0.242, 0.212

COC[P@](C)C(F)(F)n1nccc1C#C[C@H]1[C@H](C)[C@H]1S(N)(=O)=O, C13H18F2N3O3PS

Frequencies (harmonic, cm-1): 18, 35, 42, 54, 60, 76, 88, 96, 108, 130, 137, 149, 163, 179, 184, 190, 211, 214, 224, 235, 239, 254, 269, 290, 325, 344, 356, 363, 374, 400, 412, 434, 444, 464, 468, 494, 543, 567, 588, 642, 652, 660, 669, 694, 697, 721, 763, 808, 830, 853, 871, 900, 906, 920, 924, 930, 947, 958, 969, 994, 1052, 1056, 1091, 1102, 1124, 1128, 1132, 1145, 1151, 1164, 1180, 1188, 1191, 1214, 1220, 1266, 1287, 1298, 1306, 1318, 1332, 1344, 1371, 1400, 1408, 1422, 1466, 1467, 1469, 1479, 1488, 1494, 1498, 1500, 1509, 1512, 1576, 1609, 2311, 2995, 3012, 3040, 3043, 3090, 3099, 3115, 3122, 3133, 3148, 3148, 3149, 3174, 3182, 3255, 3280, 3458, 3612
Zero-point energy: 819 kJ/mol
Entropy at 298.15 K (vibrations below 60 cm^-1 counted as 60): 695.8 J/(mol K)
Rotational constants (GHz): 0.326, 0.181, 0.129

COC[P@](C)C(F)(F)n1nccc1C#C[C@H]1[C@@H](C)[C@@H]1S(N)(=O)=O, C13H18F2N3O3PS

Frequencies (harmonic, cm-1): 8, 23, 27, 38, 41, 57, 62, 78, 88, 113, 127, 138, 149, 165, 168, 172, 194, 204, 215, 216, 253, 255, 266, 291, 295, 329, 351, 369, 374, 386, 399, 429, 443, 462, 491, 516, 524, 543, 573, 627, 632, 654, 666, 687, 710, 758, 799, 807, 812, 840, 880, 900, 905, 910, 922, 936, 943, 976, 986, 998, 1028, 1052, 1082, 1089, 1090, 1102, 1127, 1149, 1155, 1163, 1184, 1186, 1197, 1219, 1222, 1265, 1269, 1271, 1302, 1319, 1352, 1353, 1382, 1400, 1406, 1429, 1456, 1467, 1469, 1478, 1491, 1493, 1498, 1500, 1509, 1516, 1584, 1592, 2310, 2968, 2996, 3019, 3046, 3050, 3054, 3119, 3134, 3138, 3141, 3164, 3173, 3182, 3194, 3256, 3279, 3540, 3654
Zero-point energy: 816 kJ/mol
Entropy at 298.15 K (vibrations below 60 cm^-1 counted as 60): 715.4 J/(mol K)
Rotational constants (GHz): 0.361, 0.110, 0.091

COC[P@](C)[C@H](NN)C(=O)n1nnnc1C(F)(F)F, C7H12F3N6O2P

Frequencies (harmonic, cm-1): 7, 17, 35, 60, 77, 86, 97, 112, 130, 146, 155, 166, 176, 195, 216, 224, 240, 247, 269, 291, 322, 346, 384, 402, 410, 432, 471, 550, 568, 589, 650, 680, 705, 716, 758, 766, 770, 807, 818, 851, 915, 938, 985, 987, 992, 1040, 1080, 1100, 1153, 1160, 1174, 1185, 1196, 1218, 1226, 1228, 1241, 1261, 1302, 1310, 1328, 1335, 1346, 1368, 1442, 1465, 1469, 1472, 1490, 1500, 1517, 1539, 1568, 1676, 1815, 2980, 3002, 3032, 3044, 3062, 3087, 3128, 3144, 3149, 3469, 3524, 3574
Zero-point energy: 587 kJ/mol
Entropy at 298.15 K (vibrations below 60 cm^-1 counted as 60): 617.3 J/(mol K)
Rotational constants (GHz): 0.658, 0.195, 0.181

COC[P@](C)[C@@H](NN)C(=O)n1nnnc1C(F)(F)F, C7H12F3N6O2P

Frequencies (harmonic, cm-1): 14, 26, 32, 69, 76, 89, 103, 114, 128, 141, 155, 158, 176, 182, 210, 224, 243, 253, 268, 304, 319, 349, 390, 402, 414, 442, 462, 533, 565, 603, 635, 707, 716, 748, 761, 765, 772, 793, 848, 856, 916, 937, 976, 983, 988, 1019, 1074, 1113, 1141, 1157, 1177, 1183, 1185, 1204, 1218, 1224, 1240, 1262, 1294, 1310, 1328, 1338, 1350, 1391, 1452, 1462, 1470, 1473, 1489, 1499, 1516, 1525, 1571, 1669, 1842, 2981, 3007, 3024, 3026, 3048, 3070, 3131, 3145, 3158, 3470, 3522, 3586
Zero-point energy: 587 kJ/mol
Entropy at 298.15 K (vibrations below 60 cm^-1 counted as 60): 616.3 J/(mol K)
Rotational constants (GHz): 0.680, 0.186, 0.178

COC[P@](C)[C@@]1(C#N)CCCN1, C8H15N2OP

Frequencies (harmonic, cm-1): 36, 60, 74, 102, 130, 143, 155, 164, 191, 195, 233, 258, 297, 328, 358, 402, 445, 509, 575, 657, 712, 730, 753, 788, 855, 884, 894, 904, 933, 935, 979, 985, 1015, 1022, 1096, 1134, 1155, 1162, 1185, 1220, 1230, 1246, 1248, 1274, 1308, 1325, 1332, 1349, 1361, 1445, 1472, 1475, 1479, 1488, 1499, 1500, 1509, 1519, 1534, 2251, 2974, 2995, 3005, 3022, 3030, 3065, 3068, 3082, 3104, 3118, 3121, 3130, 3138, 3143, 3544
Zero-point energy: 598 kJ/mol
Entropy at 298.15 K (vibrations below 60 cm^-1 counted as 60): 492.7 J/(mol K)
Rotational constants (GHz): 1.110, 0.664, 0.561